Distorted molecules, computed positions (Å) and forces (kJ/mol/Å, ±0.9). Atoms in the order of the SMILES, hydrogens last

# CC(=O)/C=C\[C@@H](O)[SiH3]

Energy above the relaxed shape: 195.9 kJ/mol

atom x y z Fx Fy Fz
C1 -0.895 0.044 2.962 873.6 168.3 -204.8
C2 -0.556 -0.208 1.545 -261.1 -31.4 12.6
O3 -1.412 -0.735 0.851 -59.8 -86.2 -100.2
C4 0.651 0.240 1.022 529.4 200.1 -72.3
C5 1.227 0.062 -0.219 179.0 150.3 -166.1
C6 0.750 -0.641 -1.496 91.9 364.4 46.8
O7 0.024 -1.720 -1.325 -409.3 -310.3 192.1
Si8 -0.307 0.711 -2.595 89.1 -136.7 -4.2
H9 -0.778 1.055 3.165 -26.4 191.7 39.4
H10 0.015 -0.375 3.439 -72.6 -14.2 52.6
H11 -1.697 -0.348 3.216 -693.5 -333.7 229.5
H12 1.372 0.856 1.707 -164.6 -108.9 -96.7
H13 2.276 0.690 -0.536 -283.6 -159.7 142.0
H14 1.604 -0.929 -2.119 10.6 33.5 18.0
H15 -0.761 -1.565 -0.653 203.1 0.0 -145.7
H16 0.481 1.946 -2.757 -9.7 11.5 -12.6
H17 -0.435 -0.049 -3.942 -15.7 73.4 95.9
H18 -1.584 0.989 -1.881 19.5 -12.0 -26.4

# CC#CCC(=O)OCCO

Energy above the relaxed shape: 48.8 kJ/mol

atom x y z Fx Fy Fz
C1 -1.089 3.205 1.182 22.2 63.7 -199.8
C2 -0.197 2.083 1.313 342.1 -367.9 72.5
C3 0.619 1.138 1.469 -347.3 383.6 -68.8
C4 1.516 0.016 1.581 70.1 81.2 1.0
C5 1.595 -0.799 0.328 -380.3 1.7 130.5
O6 2.569 -1.180 -0.161 375.2 -106.7 -185.7
O7 0.358 -1.169 -0.109 28.7 28.3 -28.2
C8 0.340 -1.915 -1.376 -177.5 -43.8 256.2
C9 -1.131 -1.916 -1.737 87.2 190.1 -65.0
O10 -1.583 -0.558 -1.960 33.1 -45.9 90.9
H11 -0.653 4.133 1.541 6.3 -2.7 0.4
H12 -1.365 3.341 0.093 34.4 -2.1 108.6
H13 -1.989 3.022 1.689 -116.8 -15.8 76.5
H14 2.526 0.391 1.781 -13.8 -23.6 0.2
H15 1.213 -0.592 2.409 -11.0 -57.0 37.2
H16 0.693 -2.908 -1.155 22.9 -41.0 -14.2
H17 0.947 -1.431 -2.055 111.3 93.2 -147.9
H18 -1.251 -2.383 -2.680 -21.7 -66.7 -78.9
H19 -1.712 -2.402 -0.993 -48.6 -43.0 69.6
H20 -1.363 -0.079 -1.138 -16.3 -25.6 -55.1

# COC/C=C/COOC

Energy above the relaxed shape: 41.5 kJ/mol

atom x y z Fx Fy Fz
C1 -2.233 -0.367 -1.047 105.6 -165.9 -21.9
O2 -2.586 -0.907 0.204 -91.4 -49.4 1.9
C3 -1.972 -0.307 1.303 278.1 171.5 -239.1
C4 -0.458 -0.591 1.262 -123.7 72.5 60.2
C5 0.483 0.345 1.233 92.5 -49.8 6.8
C6 1.976 0.030 1.252 -146.2 -133.0 -49.1
O7 2.656 0.498 0.125 -4.2 -28.0 -79.7
O8 2.154 -0.352 -0.980 -36.1 182.7 -96.8
C9 1.638 0.652 -1.976 196.9 -172.1 118.4
H10 -2.848 -0.886 -1.786 4.7 22.4 13.9
H11 -1.163 -0.589 -1.284 -63.1 21.2 13.8
H12 -2.377 0.680 -1.102 -28.9 117.3 4.6
H13 -2.081 0.789 1.236 -14.7 -9.9 14.1
H14 -2.384 -0.627 2.188 -111.4 -101.6 171.7
H15 -0.212 -1.619 1.328 38.4 -87.4 -11.5
H16 0.212 1.381 1.213 -12.1 49.7 -7.4
H17 2.127 -1.066 1.366 -9.7 55.2 -11.0
H18 2.458 0.505 2.055 61.4 74.4 110.9
H19 0.838 1.175 -1.547 -116.1 60.5 52.4
H20 1.351 0.032 -2.800 -22.9 -18.3 -48.4
H21 2.441 1.335 -2.240 2.9 -11.8 -3.8

# C[C@@H](Cc1ccc(C(F)(F)F)cc1)N=O

Energy above the relaxed shape: 659.1 kJ/mol

atom x y z Fx Fy Fz
C1 3.619 0.958 0.456 1407.9 223.0 -263.2
C2 2.334 0.978 0.247 -813.1 -2.4 -442.9
C3 1.776 -0.408 0.234 -332.4 55.0 472.5
C4 0.238 -0.362 0.130 108.1 -110.4 -372.1
C5 -0.214 -0.543 -1.266 -688.6 -29.4 454.5
C6 -1.691 -0.734 -1.468 420.3 185.6 110.8
C7 -2.554 -0.527 -0.244 -322.4 -278.5 -1511.9
C8 -4.001 -0.827 -0.765 189.7 556.6 479.7
F9 -4.386 -1.964 -0.651 -154.1 -601.3 25.6
F10 -4.680 -0.199 0.537 -33.0 -10.0 -307.0
F11 -4.346 -0.423 -1.977 5.1 115.6 100.8
C12 -2.063 -0.378 0.857 300.9 93.7 1199.8
C13 -0.656 -0.306 1.156 -112.6 -28.1 -313.9
N14 1.806 1.577 1.399 -366.1 512.0 16.9
O15 1.170 2.665 1.070 189.9 -329.3 171.0
H16 4.335 0.444 -0.530 -224.7 118.5 265.9
H17 4.126 0.557 1.343 -91.5 -17.7 -4.5
H18 4.041 2.089 0.377 -64.5 -227.5 37.5
H19 1.945 1.640 -0.699 110.0 -165.2 194.0
H20 1.954 -0.782 1.308 4.5 33.3 -126.8
H21 2.195 -1.129 -0.351 118.8 -131.5 -205.5
H22 0.307 -0.527 -2.116 258.9 -6.0 -265.6
H23 -1.951 -0.788 -2.569 -43.5 -10.9 173.2
H24 -2.734 -0.418 1.782 87.3 35.3 -140.6
H25 -0.270 -0.298 2.098 45.0 19.4 251.9

# NCCCP(=O)(O)O

Energy above the relaxed shape: 144.9 kJ/mol

atom x y z Fx Fy Fz
N1 1.020 0.490 -1.524 0.1 3.3 -3.8
C2 -0.421 0.268 -1.714 -1.3 2.2 -0.3
C3 -1.209 0.496 -0.432 -14.7 -4.7 -1.2
C4 -0.953 -0.500 0.704 -2.4 50.6 -45.1
P5 0.646 -0.300 1.505 -29.6 88.3 -314.3
O6 0.937 1.100 1.828 4.3 -28.0 58.2
O7 0.514 -1.408 2.533 121.8 152.2 806.7
O8 1.683 -1.052 0.597 32.0 43.2 -82.6
H9 1.503 0.444 -2.412 -0.2 0.3 0.8
H10 1.181 1.419 -1.148 -1.0 -0.7 -1.3
H11 -0.556 -0.760 -2.055 0.0 -0.3 1.1
H12 -0.830 0.924 -2.488 -0.1 -0.9 -0.6
H13 -1.014 1.507 -0.064 -0.6 -0.6 -0.8
H14 -2.267 0.455 -0.692 -1.9 3.8 -4.4
H15 -1.698 -0.342 1.485 0.1 0.6 0.8
H16 -1.057 -1.531 0.361 5.1 1.3 3.0
H17 0.799 -0.762 3.563 -126.7 -305.4 -423.8
H18 1.655 -0.596 -0.287 15.1 -5.6 7.6

# CN(C)CNC(=O)CP(C)(C)=O

Energy above the relaxed shape: 1011.0 kJ/mol

atom x y z Fx Fy Fz
C1 2.853 -0.842 -0.330 141.5 393.2 701.7
N2 2.605 0.021 -1.418 -221.5 73.3 -61.4
C3 2.335 1.631 -1.026 -494.6 -480.3 -180.7
C4 1.313 -0.674 -2.045 577.2 1127.3 -630.9
N5 0.274 -0.568 -1.377 -824.4 -663.8 937.6
C6 -0.858 0.183 -1.389 83.8 102.0 -33.1
O7 -0.901 1.145 -2.079 34.4 286.3 -253.7
C8 -2.049 -0.026 -0.568 253.5 23.7 395.1
P9 -1.478 -0.509 1.313 -915.0 551.4 -286.9
C10 -1.077 1.086 1.917 477.1 -58.6 295.5
C11 -3.152 -0.905 2.019 506.9 1417.5 256.1
O12 -0.881 -1.739 1.454 582.7 -636.4 53.1
H13 2.070 -0.762 0.683 116.4 -30.3 -264.4
H14 3.829 -0.471 0.372 -198.2 -69.2 -206.8
H15 3.060 -1.851 -0.439 5.1 -182.4 -114.3
H16 1.191 1.630 -0.233 374.5 40.7 -228.0
H17 3.271 1.695 -0.627 200.2 152.2 158.1
H18 2.167 2.020 -2.104 15.1 -8.9 223.1
H19 1.730 -1.470 -2.357 176.7 -592.0 -209.6
H20 1.103 0.214 -3.074 64.7 -273.0 232.4
H21 0.136 -1.532 -0.659 24.7 347.7 -211.1
H22 -2.637 0.901 -0.563 4.0 -77.3 -16.3
H23 -2.411 -0.894 -0.956 -212.9 -226.9 -65.5
H24 -0.119 1.403 1.435 -54.2 -25.6 4.3
H25 -1.690 1.936 1.864 -141.8 46.2 -13.9
H26 -0.656 0.927 3.036 -124.2 44.2 -210.5
H27 -3.863 0.182 1.953 180.5 -283.3 20.0
H28 -3.638 -1.504 1.608 -679.8 -925.9 -664.7
H29 -3.100 -1.087 2.999 47.5 -71.7 374.9